**Reaction thermochemistry (calculated, isolated molecules, 298.15 K, ±3 kJ/mol)**

| reaction | heat of reaction (kJ/mol) | ΔG (kJ/mol) |
| --- | --- | --- |
| NCC1CC(c2ccccc2)OC1=O + nitric acid (O[N+](=O)[O-]) → NCC1CC(c2ccc([N+](=O)[O-])cc2)OC1=O + water (O) | -127 | -121 |
| NCC1CC(c2ccccc2)OC1=O + chlorine (ClCl) → NCC1C(=O)OC(c2ccccc2)C1Cl + hydrogen chloride (Cl) | -125 | -122 |
| NC(=O)c1cocc1[N+](=O)[O-] + chlorine (ClCl) → NC(=O)c1c([N+](=O)[O-])coc1Cl + hydrogen chloride (Cl) | -94 | -92 |
| NC(=O)c1cocc1[N+](=O)[O-] + water (O) → ammonia (N) + O=C(O)c1cocc1[N+](=O)[O-] | 18 | 19 |
| C1CC2CNCC2CN1 + chlorine (ClCl) → ClC1CNCC2CNCC12 + hydrogen chloride (Cl) | -131 | -129 |
| C1CC2CNCC2CN1 + chlorine (ClCl) → ClC12CNCCC1CNC2 + hydrogen chloride (Cl) | -144 | -142 |
| CP(C)CC(O)CO → CP(C)CC(=O)CO + hydrogen ([H][H]) | 55 | 20 |
| CP(C)CC(O)CO + chlorine (ClCl) → CP(CCl)CC(O)CO + hydrogen chloride (Cl) | -114 | -111 |
| C#CCC(=O)OCNC(C)=O + hydrogen ([H][H]) → C=CCC(=O)OCNC(C)=O | -177 | -141 |
| C#CCC(=O)OCNC(C)=O + water (O) → carboxymethylacetylene (C#CCC(=O)O) + CC(=O)NCO | 12 | 5 |